A distorted molecule, computed positions (pm) and forces (nN, ±0.014). Atoms in the order of the SMILES, hydrogens last

CC(=O)OCO/C=C/[SiH3]:

Energy above the relaxed shape: 173 zJ

19
positions, forces
C -23.8 174.2 272.5 0.006 -0.085 -0.835
C 82.7 87.2 213.5 0.077 -0.259 -1.671
O 162.5 21.6 274.4 -1.520 1.371 -2.656
O 77.2 93.7 50.2 -2.118 2.344 10.705
C 169.9 8.2 10.0 1.823 -1.003 -4.714
O 122.3 -122.6 -0.1 -0.119 -1.186 0.029
C 20.8 -145.1 -87.9 0.262 0.014 0.234
C -49.8 -55.5 -158.0 -0.098 0.024 -0.212
Si -180.4 -112.6 -274.9 0.140 0.028 0.070
H -11.4 276.3 237.2 0.021 -0.009 -0.069
H -121.3 139.3 239.0 0.073 -0.002 -0.046
H -17.7 170.6 380.6 0.098 -0.071 0.029
H 182.8 52.2 -88.6 1.697 -1.217 -1.185
H 262.8 2.2 65.4 -0.147 0.185 0.472
H 2.7 -251.6 -94.8 -0.042 -0.005 -0.013
H -30.6 50.2 -144.0 -0.052 -0.108 -0.083
H -312.3 -56.9 -238.8 -0.044 -0.001 -0.014
H -150.6 -70.4 -413.2 -0.035 -0.007 -0.028
H -186.8 -260.1 -269.6 -0.024 -0.012 -0.012